A relaxed molecule: computed positions (pm); atoms in the order of the SMILES, hydrogens last

## CP(C)/C=C\C=C/S

{"atoms": ["C", "P", "C", "C", "C", "C", "C", "S", "H", "H", "H", "H", "H", "H", "H", "H", "H", "H", "H"],
 "positions": [[-51.3, 216.9, 174.6], [44.5, 67.7, 126.1], [208.8, 147.1, 102.8], [-5.0, 59.8, -48.6], [-45.6, -51.7, -112.3], [-58.9, -182.9, -52.2], [-95.7, -293.3, -119.2], [-130.4, -296.3, -291.3], [-38.7, 298.2, 102.7], [-156.9, 191.8, 181.5], [-17.6, 250.9, 272.5], [202.4, 235.1, 38.6], [277.7, 75.7, 58.2], [248.5, 176.8, 199.9], [-0.1, 152.1, -105.8], [-71.3, -43.8, -217.6], [-37.7, -192.3, 53.5], [-104.0, -388.0, -68.0], [-168.8, -424.0, -295.3]]}

Bonds of each atom but hydrogen, with their lengths:
C1: P2 183.8, H9 109.3, H10 108.8, H11 109.0
P2: C1 183.8, C3 184.0, C4 181.7
C3: P2 184.0, H12 109.1, H13 108.8, H14 109.0
C4: P2 181.7, C5 134.7, H15 108.7
C5: C4 134.7, C6 144.9, H16 108.7
C6: C5 144.9, C7 134.3, H17 108.2
C7: C6 134.3, S8 175.6, H18 108.0
S8: C7 175.6, H19 133.4

Angles: C1–P2–C3 99°, C1–P2–C4 98°, C3–P2–C4 98°, P2–C4–C5 125°, C4–C5–C6 126°, C5–C6–C7 124°, C6–C7–S8 124°

C4=C5 Z: P2 and C6 on the same side
C6=C7 Z: C5 and S8 on the same side